Relaxed molecules: calculated positions (pm); atoms in the order of the SMILES, hydrogens last

O=C(O)CNC(=O)NO

Angles: O1–C2–O3 124°, O1–C2–C4 125°, O3–C2–C4 111°, C2–C4–N5 109°, C4–N5–C6 119°, N5–C6–O7 125°, N5–C6–N8 115°, O7–C6–N8 120°, C6–N8–O9 114°

atom x y z
O1 3.1 243.0 42.7
C2 -96.3 189.2 1.6
O3 -209.2 254.9 -28.6
C4 -110.9 41.8 -23.2
N5 10.5 -24.5 15.4
C6 27.3 -154.5 -16.5
O7 -57.4 -224.2 -68.9
N8 149.9 -210.8 22.7
O9 254.1 -115.8 37.3
H10 -192.7 348.3 -10.8
H11 -133.8 26.0 -128.7
H12 -196.6 4.9 33.1
H13 89.9 31.6 41.3
H14 178.4 -280.1 -45.0
H15 283.8 -129.6 127.7

C=CN1C[C@@H]1CN

Angles: C1–C2–N3 122°, C2–N3–C4 114°, C2–N3–C5 115°, C4–N3–C5 60°, N3–C4–C5 60°, N3–C5–C4 60°, N3–C5–C6 115°, C4–C5–C6 122°, C5–C6–N7 109°

atom x y z
C1 124.5 92.6 235.0
C2 17.2 46.2 171.9
N3 28.6 -39.3 59.1
C4 -78.6 -140.1 49.3
C5 -78.5 -23.5 -40.7
C6 -33.0 -32.8 -183.0
N7 28.6 94.0 -221.0
H8 114.0 157.9 320.4
H9 223.6 65.6 201.8
H10 -83.4 72.5 204.5
H11 -151.5 -142.0 129.3
H12 -46.2 -236.4 12.9
H13 -150.6 55.0 -20.2
H14 -119.1 -50.3 -247.5
H15 33.9 -119.2 -191.7
H16 110.5 109.2 -163.4
H17 60.3 90.7 -317.0

CCC/C=C\F

Angles: C1–C2–C3 112°, C2–C3–C4 112°, C3–C4–C5 125°, C4–C5–F6 122°

atom x y z
C1 120.3 -184.8 46.1
C2 -4.5 -102.9 16.7
C3 29.5 36.7 -35.1
C4 -92.9 116.7 -66.2
C5 -128.2 229.5 -6.2
F6 -52.9 285.6 90.3
H7 95.1 -283.8 83.7
H8 180.5 -197.4 -43.9
H9 182.3 -135.2 120.8
H10 -66.5 -154.6 -56.8
H11 -65.0 -93.3 107.1
H12 90.2 89.4 38.5
H13 90.1 27.0 -125.6
H14 -160.9 80.3 -142.1
H15 -217.1 286.9 -27.1